Bird cut from zinc oxide, Zn13O13, heated, 1.5 ps at each temperature, computed

| temperature (K) | bonds left from before heating | pieces | outcome |
| --- | --- | --- | --- |
| 300 | 97% | 1 | bends but holds |
| 700 | 97% | 1 | bends but holds |
| 1100 | 97% | 1 | bends but holds |
| 1600 | 86% | 1 | bends but holds |
| 2200 | 62% | 2 | loses its order and sheds a piece |

Pieces at the end of 2200 K: Zn12O13 and Zn

Relaxed (Å):
Zn (-4.20, 0.55, 3.63); O (-3.32, -0.58, 1.56); Zn (-2.12, -0.88, 3.07); Zn (-2.48, 0.76, 0.53); O (-2.96, -3.71, 0.39); O (-0.39, -0.01, 3.18); O (-1.72, -0.58, -0.72); O (-1.42, 2.29, 0.81); O (2.20, 6.47, -0.97); Zn (-2.86, -1.92, 0.05); Zn (-2.07, -3.61, 1.91); Zn (0.35, -1.69, 2.53); Zn (0.03, -0.71, -0.17); Zn (-0.16, 1.31, 1.92); Zn (-0.08, 2.71, -0.41); Zn (2.64, 4.73, -0.74); O (-1.19, -2.65, 3.15); O (1.29, -1.74, 0.91); O (0.98, 0.94, 0.38); O (1.33, 3.30, -1.34); Zn (2.60, -0.42, 0.62); Zn (2.63, 2.02, -0.72); O (3.84, 0.65, -0.10); O (3.81, 3.45, -0.09); Zn (4.96, 2.18, 0.64); O (6.39, 1.79, 1.67)

Cup cut from potassium bromide, K31Br31, heated, 1.5 ps at each temperature

| temperature (K) | bonds left from before heating | pieces | outcome |
| --- | --- | --- | --- |
| 300 | 100% | 1 | bends but holds |
| 700 | 96% | 1 | bends but holds |
| 1100 | 89% | 1 | bends but holds |
| 1600 | 70% | 1 | rearranges |
| 2200 | 39% | 1 | loses its order |

Elephant cut from silicon, H72Si94, heated, 1.5 ps at each temperature

temperature (K): 300, 700, 1100, 1600, 2200
bonds left from before heating: 100%, 100%, 100%, 100%, 99%
pieces: 1, 1, 1, 1, 1
outcome: holds its shape, holds its shape, holds its shape, holds its shape, holds its shape

Horse cut from gallium nitride, Ga20N20

Root-mean-square spreads of the atoms along three axes (Å): as cut 5.5 × 2.5 × 1.4, relaxed 4.0 × 1.9 × 1.6

Energy released: 34.0 eV, ±2%

As cut (Å):
N -7.86 1.10 1.10
Ga -6.76 -0.02 -2.25
Ga -6.76 -0.01 2.26
Ga -6.75 2.26 -0.02
N -5.58 -1.16 -3.38
N -5.65 -1.12 1.14
N -5.61 1.15 -1.11
N -5.61 3.37 -3.38
N -5.65 3.40 1.15
Ga -4.51 -0.01 -0.04
Ga -4.51 2.28 -2.25
N -3.39 1.11 1.14
Ga -2.24 -0.01 2.25
Ga -2.21 2.21 -0.02
N -1.12 -1.12 1.14
N -1.12 1.11 -1.12
Ga -0.02 -0.03 -0.01
N 1.14 1.11 1.13
Ga 2.24 -0.02 2.24
Ga 2.25 2.27 -0.00
N 3.36 -1.14 1.15
N 3.40 1.08 -1.10
Ga 4.51 -2.29 -2.26
Ga 4.52 -0.01 -4.54
Ga 4.52 -0.01 -0.03
Ga 4.50 2.23 -2.28
N 5.63 -1.09 -1.16
N 5.63 1.14 -3.36
N 5.60 1.12 1.09
N 5.63 1.12 5.60
N 5.64 3.35 -1.09
Ga 6.76 0.00 -2.26
Ga 6.77 -0.00 2.24
Ga 6.76 -0.04 6.73
Ga 6.75 2.24 0.02
Ga 6.74 2.27 4.51
N 7.89 -1.13 5.63
N 7.89 1.13 3.36
Ga 9.02 0.02 4.50
N 10.13 1.07 5.65

Relaxed (Å):
N (-4.73, 1.68, -0.11); Ga (-4.67, -0.15, -3.24); Ga (-5.45, -0.02, -0.29); Ga (-3.09, 1.75, -0.66); N (-5.91, 0.62, -4.45); N (-4.85, -1.22, -1.67); N (-2.80, -0.15, -3.20); N (-0.01, 1.56, -4.12); N (-1.35, 1.62, -1.19); Ga (-2.97, -1.22, -1.64); Ga (-1.41, 1.04, -3.13); N (-1.53, -1.43, -0.51); Ga (-0.73, -2.56, 0.61); Ga (-0.59, 0.22, -0.27); N (0.41, -3.02, 1.86); N (0.99, 0.07, 0.69); Ga (1.25, -1.41, 1.99); N (2.22, -0.38, 3.20); Ga (4.05, -0.34, 3.83); Ga (1.93, 1.33, 1.93); N (5.48, -0.42, 2.75); N (3.44, 1.63, 0.89); Ga (4.51, -2.51, -1.02); Ga (1.24, 1.87, -2.95); Ga (4.98, 0.24, 1.00); Ga (3.60, 2.85, -0.64); N (4.08, -0.86, -0.26); N (2.48, 1.79, -1.71); N (6.60, 1.46, 1.12); N (1.26, 2.37, 3.42); N (5.05, 3.94, -0.76); Ga (2.66, 0.34, -0.46); Ga (6.49, 1.18, 2.96); Ga (2.48, 3.62, 3.96); Ga (6.03, 2.95, 0.33); Ga (1.95, 0.98, 4.54); N (3.95, 4.15, 4.74); N (3.67, 0.88, 5.24); Ga (4.71, 2.47, 4.99); N (6.50, 2.04, 4.60)

Horse cut from silicon carbide, C25H64Si26, heated, 1.5 ps at each temperature

| temperature (K) | bonds left from before heating | pieces | outcome |
| --- | --- | --- | --- |
| 300 | 100% | 1 | holds its shape |
| 700 | 100% | 1 | holds its shape |
| 1100 | 100% | 1 | holds its shape |
| 1600 | 100% | 1 | holds its shape |
| 2200 | 100% | 1 | holds its shape |

Skateboard cut from copper, Cu62

Root-mean-square spreads of the atoms along three axes (Å): as cut 4.7 × 4.1 × 1.4, relaxed 3.0 × 2.6 × 1.8

Energy released: 28.6 eV, error not measured